**Geometry of COCC/N=C\c1ccccc1, C10H13NO (calculated, gas phase, Å, at the energy minimum)**

Rotational constants (GHz): 2.157, 0.380, 0.347

25
COCC/N=C\c1ccccc1 C10H13NO
C 1.874 0.549 4.189
O 1.305 -0.067 3.059
C 1.795 0.497 1.864
C 1.115 -0.200 0.706
N 1.638 0.359 -0.527
C 0.921 0.426 -1.578
C -0.467 -0.027 -1.824
C -1.008 -1.196 -1.283
C -2.314 -1.568 -1.579
C -3.099 -0.775 -2.409
C -2.565 0.382 -2.966
C -1.254 0.743 -2.686
H 1.453 0.072 5.069
H 2.962 0.429 4.199
H 1.642 1.618 4.214
H 1.581 1.572 1.829
H 2.881 0.370 1.788
H 1.358 -1.264 0.753
H 0.031 -0.097 0.804
H 1.386 0.920 -2.431
H -0.404 -1.830 -0.652
H -2.719 -2.479 -1.159
H -4.117 -1.063 -2.628
H -3.166 0.996 -3.621
H -0.831 1.634 -3.130